Heats of reaction (calculated, gas phase, 298.15 K, machine-learned potential, ±0.04 eV)

| reaction | type | reaction enthalpy (eV) |
| --- | --- | --- |
| C#CN1CCN(Cc2ccccc2)CC1 + ClCl = C#CN1CCN(Cc2ccccc2)CC1Cl + Cl | chlorination of a saturated carbon | -1.251 |
| C#CN1CCN(Cc2ccccc2)CC1 + C = C#CN1CCN(C)CC1 + Cc1ccccc1 | exchange of groups with methane | 0.188 |
| C#CN1CCN(Cc2ccccc2)CC1 + O[N+](=O)[O-] = C#CN1CCN(Cc2cccc([N+](=O)[O-])c2)CC1 + O | nitration of the aromatic ring with nitric acid | -1.328 |
| C#CN1CCN(Cc2ccccc2)CC1 + ClCl = C#CN1CCN(Cc2ccc(Cl)cc2)CC1 + Cl | chlorination of the aromatic ring | -1.278 |
| C#CN1CCN(Cc2ccccc2)CC1 + ClCl = C#CN1CCN(Cc2ccccc2)C(Cl)C1 + Cl | chlorination of a saturated carbon | -1.286 |
| C#CN1CCN(Cc2ccccc2)CC1 + [H][H] = C=CN1CCN(Cc2ccccc2)CC1 | hydrogenation of the C#C bond to C=C | -2.030 |
| C#CN1CCN(Cc2ccccc2)CC1 + O[N+](=O)[O-] = C#CN1CCN(Cc2ccccc2[N+](=O)[O-])CC1 + O | nitration of the aromatic ring with nitric acid | -1.255 |
| C#CN1CCN(Cc2ccccc2)CC1 + ClCl = C#CN1CCN(Cc2ccccc2Cl)CC1 + Cl | chlorination of the aromatic ring | -1.255 |